## Electron affinities of radicals (calculated, isolated molecules, 298.15 K, from a machine-learned potential, ±0.5 kcal/mol)

radical	anion	electron affinity (kcal/mol)
[CH2]S(=O)(=O)C1CC1OC	[CH2-]S(=O)(=O)C1CC1OC	53.0
COC1C[C]1S(C)(=O)=O	COC1C[C-]1S(C)(=O)=O	57.4